Reaction energies, calculated (isolated molecules, 298.15 K, from a machine-learned potential, ±0.7 kcal/mol):

| reaction | type | reaction enthalpy (kcal/mol) |
| --- | --- | --- |
| COc1cc(C(C)=O)on1 + water (O) = COc1cc(C(C)(O)O)on1 | hydration of the carbonyl group | -3.5 |
| COc1cc(C(C)=O)on1 + nitric acid (O[N+](=O)[O-]) = COc1noc(C(C)=O)c1[N+](=O)[O-] + water (O) | nitration of the aromatic ring with nitric acid | -16.2 |
| COc1cc(C(C)=O)on1 + hydrogen ([H][H]) = COc1cc(C(C)O)on1 | hydrogenation of the C=O bond | -13.9 |
| COc1cc(C(C)=O)on1 + methanol (CO) = COc1cc(C(C)(O)OC)on1 | addition of methanol to the carbonyl group | -8.1 |